**Conformers, computed (gas phase, atoms numbered as in the SMILES, hydrogens last, ±0.4 kJ/mol)**

O=CCNS(=O)(=O)CC1CC1:

conformer: shape, energy above the lowest (kJ/mol)
1: O1-C2-C3-N4 2°; C2-C3-N4-S5 -139°; C3-N4-S5-O6 10°; N4-S5-C8-C9 65°; S5-C8-C9-C10 -87°, 0.00
2: O1-C2-C3-N4 -2°; C2-C3-N4-S5 144°; C3-N4-S5-O6 161°; N4-S5-C8-C9 64°; S5-C8-C9-C10 -160°, 3.13
3: O1-C2-C3-N4 -2°; C2-C3-N4-S5 140°; C3-N4-S5-O6 -14°; N4-S5-C8-C9 -174°; S5-C8-C9-C10 -149°, 3.98
4: O1-C2-C3-N4 0°; C2-C3-N4-S5 97°; C3-N4-S5-O6 41°; N4-S5-C8-C9 -176°; S5-C8-C9-C10 -151°, 5.22
5: O1-C2-C3-N4 -8°; C2-C3-N4-S5 157°; C3-N4-S5-O6 38°; N4-S5-C8-C9 66°; S5-C8-C9-C10 -87°, 6.74

O=CCNS(=O)(=O)CC=O:

1: O1-C2-C3-N4 4°; C2-C3-N4-S5 -81°; C3-N4-S5-O6 -26°; N4-S5-C8-C9 50°; S5-C8-C9-O10 -9°; hydrogen bond N4-H···O10 2.18 Å, 0.00
2: O1-C2-C3-N4 -9°; C2-C3-N4-S5 -100°; C3-N4-S5-O6 176°; N4-S5-C8-C9 -85°; S5-C8-C9-O10 94°, 1.65
3: O1-C2-C3-N4 -2°; C2-C3-N4-S5 146°; C3-N4-S5-O6 -15°; N4-S5-C8-C9 -68°; S5-C8-C9-O10 98°, 2.15
4: O1-C2-C3-N4 -7°; C2-C3-N4-S5 172°; C3-N4-S5-O6 44°; N4-S5-C8-C9 -60°; S5-C8-C9-O10 94°, 4.69
5: O1-C2-C3-N4 -1°; C2-C3-N4-S5 97°; C3-N4-S5-O6 43°; N4-S5-C8-C9 -178°; S5-C8-C9-O10 -133°, 8.41

O=CCNS(=O)(=O)CF:

1: O1-C2-C3-N4 4°; C2-C3-N4-S5 101°; C3-N4-S5-O6 48°; N4-S5-C8-F9 64°, 0.00
2: O1-C2-C3-N4 3°; C2-C3-N4-S5 -147°; C3-N4-S5-O6 150°; N4-S5-C8-F9 57°, 1.41
3: O1-C2-C3-N4 2°; C2-C3-N4-S5 -147°; C3-N4-S5-O6 12°; N4-S5-C8-F9 -61°, 5.82
4: O1-C2-C3-N4 -1°; C2-C3-N4-S5 77°; C3-N4-S5-O6 137°; N4-S5-C8-F9 -63°, 7.14

O=CCS(=O)(=O)NCC(=O)O:

1: O1-C2-C3-S4 -10°; C2-C3-S4-O5 -64°; C3-S4-N7-C8 89°; S4-N7-C8-C9 -83°; N7-C8-C9-O10 7°; hydrogen bond N7-H···O1 2.19 Å, 0.00
2: O1-C2-C3-S4 98°; C2-C3-S4-O5 162°; C3-S4-N7-C8 64°; S4-N7-C8-C9 -100°; N7-C8-C9-O10 -6°, 3.15
3: O1-C2-C3-S4 -97°; C2-C3-S4-O5 -47°; C3-S4-N7-C8 -96°; S4-N7-C8-C9 -143°; N7-C8-C9-O10 3°, 6.08
4: O1-C2-C3-S4 126°; C2-C3-S4-O5 -175°; C3-S4-N7-C8 -94°; S4-N7-C8-C9 -143°; N7-C8-C9-O10 5°, 7.07
5: O1-C2-C3-S4 136°; C2-C3-S4-O5 -47°; C3-S4-N7-C8 76°; S4-N7-C8-C9 -92°; N7-C8-C9-O10 3°, 8.87

O=CCS(=O)(=O)NCC(F)(F)F:

1: O1-C2-C3-S4 86°; C2-C3-S4-O5 47°; C3-S4-N7-C8 -92°; S4-N7-C8-C9 102°; N7-C8-C9-F10 175°, 0.00
2: O1-C2-C3-S4 83°; C2-C3-S4-O5 -176°; C3-S4-N7-C8 -67°; S4-N7-C8-C9 -149°; N7-C8-C9-F10 -176°, 1.05
3: O1-C2-C3-S4 93°; C2-C3-S4-O5 49°; C3-S4-N7-C8 85°; S4-N7-C8-C9 127°; N7-C8-C9-F10 -63°, 2.17
4: O1-C2-C3-S4 -141°; C2-C3-S4-O5 177°; C3-S4-N7-C8 -112°; S4-N7-C8-C9 128°; N7-C8-C9-F10 58°, 4.38
5: O1-C2-C3-S4 110°; C2-C3-S4-O5 50°; C3-S4-N7-C8 -98°; S4-N7-C8-C9 -107°; N7-C8-C9-F10 62°, 4.74

O=CCS(=O)(=O)NCCl:

1: O1-C2-C3-S4 -15°; C2-C3-S4-O5 168°; C3-S4-N7-C8 80°; S4-N7-C8-Cl9 -79°; hydrogen bond N7-H···O1 2.24 Å, 0.00
2: O1-C2-C3-S4 -135°; C2-C3-S4-O5 -66°; C3-S4-N7-C8 77°; S4-N7-C8-Cl9 -84°, 9.70
3: O1-C2-C3-S4 138°; C2-C3-S4-O5 -67°; C3-S4-N7-C8 77°; S4-N7-C8-Cl9 -85°, 10.74
4: O1-C2-C3-S4 -14°; C2-C3-S4-O5 -172°; C3-S4-N7-C8 -66°; S4-N7-C8-Cl9 97°, 18.52